# Calculated bonds broken and formed (gas phase, 298.15 K, bond dissociation enthalpies in kJ/mol, from a machine-learned potential, ±2 kJ/mol)

COC(C=O)C=Cc1ccncc1 + hydrogen chloride, Cl → ClC=Cc1ccncc1 + COCC=O: ΔH 44.5 kJ/mol
  broken: C-C in COC(C=O)C=Cc1ccncc1 355.0, Cl-H in hydrogen chloride, Cl 431.1
  formed: C-Cl in ClC=Cc1ccncc1 394.8, C-H in COCC=O 346.8